Distorted molecules, calculated positions (Å) and forces (eV/Å, ±0.009). Atoms in the order of the SMILES, hydrogens last

C[C@H](CO)B(O)O

Energy above the relaxed shape: 0.307 eV

atom  x (Å)   y (Å)   z (Å)   Fx (eV/Å)  Fy (eV/Å)  Fz (eV/Å)
C1    -1.244  0.858   -0.140  -1.213     1.405      0.682
C2    0.116   0.293   -0.485  0.053      -0.307     0.464
C3    -0.019  -1.165  -0.767  0.331      -2.452     -1.362
O4    -0.357  -2.005  0.368   -2.053     0.919      0.170
B5    1.171   0.547   0.678   0.848      1.695      0.000
O6    1.880   1.768   0.739   -0.304     -2.608     1.585
O7    1.445   -0.329  1.656   -0.096     -0.325     0.211
H8    -2.013  0.681   -0.930  0.666      0.234      0.345
H9    -1.697  0.443   0.800   0.658      0.224      -0.692
H10   -1.151  1.971   0.047   -0.354     -1.137     -0.288
H11   0.485   0.745   -1.407  -0.070     0.130      -0.072
H12   -0.728  -1.396  -1.613  0.344      0.438      0.841
H13   0.930   -1.635  -1.105  -0.346     0.584      0.203
H14   -1.330  -1.855  0.569   1.903      -0.304     -0.319
H15   1.661   2.289   0.014   -0.442     1.406      -1.716
H16   0.898   -1.124  1.572   0.074      0.095      -0.052

CO[C@@H]1CC[C@H](OC(F)(F)F)CC1

Energy above the relaxed shape: 0.257 eV

atom  x (Å)   y (Å)   z (Å)   Fx (eV/Å)  Fy (eV/Å)  Fz (eV/Å)
C1    1.351   2.648   -1.524  -0.013     0.019      -0.017
O2    0.231   1.817   -1.322  0.002      -0.030     -0.009
C3    0.488   0.444   -1.578  0.008      0.020      0.017
C4    -0.861  -0.254  -1.576  -0.034     0.029      -0.006
C5    -1.509  -0.213  -0.194  -0.022     0.012      0.032
C6    -0.581  -0.816  0.840   0.056      -0.055     -0.173
O7    -1.213  -0.659  2.139   -0.270     -0.670     0.128
C8    -1.256  -1.753  2.892   -0.871     -1.146     -0.628
F9    -1.796  -1.445  4.059   -0.068     -0.421     -0.536
F10   -0.042  -2.280  3.120   -0.642     -0.158     -0.256
F11   -2.061  -2.834  2.288   1.834      2.414      1.365
C12   0.767   -0.124  0.859   -0.007     0.018      0.075
C13   1.404   -0.177  -0.525  0.027      -0.013     -0.031
H14   2.125   2.488   -0.770  0.014      -0.005     0.017
H15   1.786   2.486   -2.515  0.000      0.000      0.001
H16   1.001   3.674   -1.452  0.004      -0.001     -0.003
H17   0.953   0.352   -2.567  0.000      -0.004     0.001
H18   -1.513  0.223   -2.308  0.015      -0.012     0.019
H19   -0.716  -1.290  -1.890  0.002      -0.019     -0.008
H20   -2.455  -0.754  -0.195  0.010      -0.006     0.003
H21   -1.713  0.821   0.087   0.002      -0.006     -0.009
H22   -0.452  -1.883  0.645   -0.022     0.020      0.026
H23   0.611   0.915   1.157   0.010      0.001      -0.004
H24   1.413   -0.592  1.602   -0.005     0.008      -0.020
H25   2.374   0.321   -0.514  -0.022     -0.008     0.007
H26   1.594   -1.215  -0.813  -0.007     0.013      0.007

CC(C)/C=C/[C@H]1C[C@H]1CF

Energy above the relaxed shape: 1.606 eV

atom  x (Å)   y (Å)   z (Å)   Fx (eV/Å)  Fy (eV/Å)  Fz (eV/Å)
C1    -2.691  -1.456  -0.943  -2.607     5.517      2.000
C2    -1.251  -1.433  -0.719  1.659      -2.931     -1.530
C3    -0.840  -2.673  0.288   -0.161     3.638      -2.434
C4    -0.799  -0.113  -0.289  1.274      0.257      0.952
C5    0.100   0.651   -0.902  2.522      -0.231     -2.995
C6    0.733   1.943   -0.432  -1.512     -1.888     1.235
C7    0.637   2.286   1.045   0.462      1.490      -1.169
C8    1.956   2.045   0.395   1.477      -0.250     0.570
C9    2.672   0.827   0.839   0.508      -2.715     -3.114
F10   3.337   0.937   1.993   0.567      0.711      1.716
H11   -3.040  -0.624  -1.655  0.711      -0.901     0.961
H12   -3.281  -1.218  0.032   1.057      -0.139     -1.239
H13   -3.197  -2.244  -1.274  -1.155     -4.003     -1.539
H14   -0.793  -1.647  -1.741  -0.140     0.153      1.225
H15   0.223   -2.618  0.339   0.717      -0.563     0.311
H16   -1.305  -2.392  1.182   -0.502     -0.065     1.629
H17   -1.253  -3.540  -0.137  -0.207     -1.242     -0.313
H18   -1.037  0.145   0.729   -0.552     0.370      0.238
H19   0.606   0.280   -1.956  -1.648     0.770      2.508
H20   0.601   2.757   -1.071  -0.242     1.054      -1.001
H21   0.415   3.308   1.271   -0.304     0.231      0.273
H22   0.292   1.550   1.716   -0.288     -0.645     0.589
H23   2.672   2.844   0.155   -0.720     -0.033     0.256
H24   2.002   -0.069  0.917   0.258      0.895      -0.045
H25   3.469   0.521   0.058   -1.173     0.519      0.918

CSC1=CCC[C@H]1OC(C)=O

Energy above the relaxed shape: 1.401 eV

atom  x (Å)   y (Å)   z (Å)   Fx (eV/Å)  Fy (eV/Å)  Fz (eV/Å)
C1    -1.862  -1.552  1.751   3.434      1.332      1.022
S2    -2.240  -0.340  0.475   -1.149     -0.055     0.487
C3    -0.946  -0.542  -0.624  0.437      -0.110     -0.593
C4    -1.062  -0.654  -1.965  -4.637     -0.532     1.931
C5    0.113   -0.645  -2.664  5.717      3.654      -1.375
C6    1.219   -0.751  -1.565  -1.715     2.568      0.952
C7    0.503   -0.381  -0.191  -0.218     -3.213     -3.282
O8    0.776   0.918   0.105   0.212      1.005      -0.414
C9    0.851   1.207   1.361   0.447      1.296      4.669
C10   0.978   2.716   1.573   0.154      -0.956     -2.214
O11   0.824   0.444   2.343   -0.073     0.810      -2.473
H12   -0.833  -1.234  2.252   -1.994     -0.707     -1.027
H13   -2.567  -1.459  2.528   -1.055     0.243      0.702
H14   -1.785  -2.580  1.474   -0.124     -0.522     -0.696
H15   -2.015  -0.705  -2.511  0.246      -0.038     0.653
H16   0.349   -1.310  -3.441  -0.381     -1.298     -0.932
H17   0.263   0.376   -3.168  -0.371     -1.045     0.403
H18   1.448   -1.725  -1.529  1.006      -3.664     0.374
H19   2.142   -0.211  -1.681  0.133      0.505      -0.312
H20   0.762   -1.096  0.585   0.228      0.433      0.268
H21   1.732   3.156   0.900   -0.421     -0.195     0.225
H22   1.181   2.948   2.555   0.731      0.166      2.133
H23   0.020   3.148   1.375   -0.609     0.323      -0.502